Conformers (calculated, isolated molecules, atoms numbered as in the SMILES, hydrogens last, ±0.4 kJ/mol)

**NC(=O)[C@H]1CCCC[C@H]1C(N)=O**

conformer: shape | energy above the lowest (kJ/mol)
1: H13-N1-C2-O3 1°; N1-C2-C4-C5 6°; C8-C9-C10-N11 -148°; C9-C10-N11-H25 -172°; C2 on C4 equatorial; C10 on C9 axial; hydrogen bond N11-H···O3 2.18 Å | 0.0
2: H13-N1-C2-O3 162°; N1-C2-C4-C5 -45°; C8-C9-C10-N11 -85°; C9-C10-N11-H25 -8°; C2 on C4 equatorial; C10 on C9 axial; hydrogen bond N1-H···O12 2.11 Å | 3.6
3: H13-N1-C2-O3 158°; N1-C2-C4-C5 175°; C8-C9-C10-N11 -157°; C9-C10-N11-H25 -13°; C2 on C4 equatorial; C10 on C9 axial | 12.9
4: H13-N1-C2-O3 -14°; N1-C2-C4-C5 -154°; C8-C9-C10-N11 -65°; C9-C10-N11-H25 13°; C2 on C4 equatorial; C10 on C9 axial | 20.2
5: H13-N1-C2-O3 1°; N1-C2-C4-C5 71°; C8-C9-C10-N11 49°; C9-C10-N11-H25 172°; hydrogen bond N11-H···O3 2.03 Å | 28.5

**NC(=O)[C@@H]1CCCC[C@H]1CO**

1: H12-N1-C2-O3 174°; N1-C2-C4-C5 29°; C8-C9-C10-O11 73°; C9-C10-O11-H26 79°; C2 on C4 equatorial; C10 on C9 equatorial; hydrogen bond O11-H···O3 2.03 Å | 0.0
2: H12-N1-C2-O3 -176°; N1-C2-C4-C5 32°; C8-C9-C10-O11 -163°; C9-C10-O11-H26 -80°; C2 on C4 equatorial; C10 on C9 equatorial; hydrogen bond O11-H···O3 1.97 Å | 5.3
3: H12-N1-C2-O3 179°; N1-C2-C4-C5 -105°; C8-C9-C10-O11 -62°; C9-C10-O11-H26 -69°; C2 on C4 equatorial; C10 on C9 equatorial | 9.2
4: H12-N1-C2-O3 -7°; N1-C2-C4-C5 -109°; C8-C9-C10-O11 -59°; C9-C10-O11-H26 -169°; C2 on C4 equatorial; C10 on C9 equatorial | 11.6
5: H12-N1-C2-O3 177°; N1-C2-C4-C5 -112°; C8-C9-C10-O11 -61°; C9-C10-O11-H26 66°; C2 on C4 equatorial; C10 on C9 equatorial | 12.9